Computed enthalpies of isomers (gas phase, 298.15 K):

**C11H15F3N4O2S (±4 kJ/mol)**

isomer                                                    ΔH relative to the lowest isomer listed (kJ/mol)
C#C[C@@]12N[C@@H](C(N)=O)C[C@]1(CN)[C@@H](OC(F)(F)F)NCS2  157
O[C@@H](c1nnsn1)[C@@H]1CCC[C@@H]2CNC[C@@]21OC(F)(F)F      108
CC(C)c1nsnc1CN1CO[C@@H]2NCO[C@@]21C(F)(F)F                92
Nc1cnc(S(=O)(=O)N[C@@H]2CCC[C@@H](C(F)(F)F)C2)cn1         0

**C8H14S (±0.8 kJ/mol)**

isomer                    ΔH relative to the lowest isomer listed (kJ/mol)
C=C[C@@H]1CC[C@@H](SC)C1  1
C=C[C@@H]1CC[C@H](SC)C1   0

**C11H17F3O (±1 kJ/mol)**

isomer                                  ΔH relative to the lowest isomer listed (kJ/mol)
CC(C)(C)[C@@H]1C[C@@H](C(F)(F)F)CCC1=O  8
CC(C)(C)[C@@H]1C[C@H](C(F)(F)F)CCC1=O   0